## Calculated enthalpies of isomers (isolated molecules, 298.15 K, ±1.1 kJ/mol)

### C13H19N5O2

isomer: enthalpy above the lowest of these (kJ/mol)
CO[C@@H]([C@@H]1CCCc2oc(N(C)C)cc21)n1cnnn1: 0.0
CO[C@@H]([C@H]1CCCc2oc(N(C)C)cc21)n1cnnn1: 4.7

### C11H10N2O

N#C/C=N/C(=O)CCc1ccccc1: 0.0
N#C/C=N\C(=O)CCc1ccccc1: 7.6

### C15H18BrNO4S2

Cc1ccc(/N=C/[C@@]2(O[C@@H]3CS3)OC[C@H]3OCCC[C@]3(Br)S2)o1: 0.0
Cc1ccc(/N=C/[C@@]2(O[C@H]3CS3)OC[C@@H]3OCCC[C@]3(Br)S2)o1: 7.0
Cc1ccc(/N=C\[C@@]2(O[C@@H]3CS3)OC[C@H]3OCCC[C@]3(Br)S2)o1: 18.7
Cc1ccc(/N=C\[C@@]2(O[C@@H]3CS3)OC[C@@H]3OCCC[C@]3(Br)S2)o1: 27.1

### C10H11NO2S

C[S@@](=O)C[C@@H](O)c1ccc(C#N)cc1: 0.0
C[S@@](=O)C[C@H](O)c1ccc(C#N)cc1: 1.7